## Tautomers, calculated (isolated molecules, 298.15 K, ±0.4 kcal/mol)

tautomer A,tautomer B,ΔH (A to B) (kcal/mol),ΔG (A to B) (kcal/mol)
c1nc2c(c[nH]1)ncc1cnnc12,c1ncc2ncc3cn[nH]c3c2n1,-32.7,-32.5
c1ncc2ncc3cnnc3c2[nH]1,c1ncc2ncc3cn[nH]c3c2n1,-24.6,-24.6
c1ncc2ncc3c[nH]nc3c2n1,c1ncc2ncc3cn[nH]c3c2n1,-5.9,-5.9
c1ncc2[nH]cc3cnnc-3c2n1,c1ncc2ncc3cn[nH]c3c2n1,-23.2,-23.0
c1n[nH]c2nnnc-2n1,c1nnc2[nH]nnc2n1,-10.7,-10.7
c1nnc2n[nH]nc2n1,c1nnc2[nH]nnc2n1,-1.9,-2.1
c1nc2nnnc-2n[nH]1,c1nnc2[nH]nnc2n1,-9.9,-9.8
c1nnc2nnnc-2[nH]1,c1nnc2[nH]nnc2n1,-14.9,-14.8
c1nnc2c[nH]ncc1-2,c1nncc2[nH]ncc12,-10.0,-10.1
c1nncc2n[nH]cc12,c1nncc2[nH]ncc12,-3.6,-3.7
c1nnc2cn[nH]cc1-2,c1nncc2[nH]ncc12,-9.2,-9.3
c1n[nH]cc2nnnc1-2,c1nncc2[nH]nnc12,-4.7,-4.9
c1nncc2n[nH]nc12,c1nncc2[nH]nnc12,0.1,-0.5
c1nnc2n[nH]ncc1-2,c1nnnc2[nH]ncc12,-12.1,-12.3
c1nnc2nn[nH]cc1-2,c1nnnc2[nH]ncc12,-15.3,-15.3
c1nn[nH]c2nncc1-2,c1nnnc2[nH]ncc12,-13.8,-13.8
c1nnnc2n[nH]cc12,c1nnnc2[nH]ncc12,-6.6,-6.7
C1=NN=NC2=NCCC12,c1nnnc2c1CCN2,-27.1,-26.8
C1=C2CCN=C2N=NN1,c1nnnc2c1CCN2,-12.4,-11.7
C1=C2CCN=C2NN=N1,c1nnnc2c1CCN2,-6.1,-5.5
c1nn[nH]c2nnnc1-2,c1nnnc2n[nH]nc12,-7.2,-7.1
c1nnnc2[nH]nnc12,c1nnnc2n[nH]nc12,2.5,2.6
c1n[nH]nc2nnnc1-2,c1nnnc2n[nH]nc12,-4.2,-4.3
c1nnnc2nn[nH]c12,c1nnnc2n[nH]nc12,-0.3,-0.2
c1nn[nH]c2nnnc1-2,c1nnnc2nn[nH]c12,-6.8,-6.9
c1nnnc2[nH]nnc12,c1nnnc2nn[nH]c12,2.8,2.8
c1nnnc2n[nH]nc12,c1nnnc2nn[nH]c12,0.3,0.2
c1[nH]nnc2nnnc1-2,c1nnnc2nn[nH]c12,-8.0,-8.1
c1noc(=NC2CC3CCSCC3C2)[nH]1,c1noc(NC2CC3CCSCC3C2)n1,-13.1,-13.1
c1nc(=NC2CC3CCSCC3C2)o[nH]1,c1noc(NC2CC3CCSCC3C2)n1,-24.9,-25.1
C1=NSC2=NCNCC12,c1nsc2c1CNCN2,-15.7,-15.3
C1=C2CNCN=C2SN1,c1nsc2c1CNCN2,-15.2,-15.0
C1=C2CCCN=C2NO1,c1onc2c1CCCN2,-18.0,-17.9